**Proton affinities, calculated (isolated molecules, 298.15 K, machine-learned potential, ±0.6 kcal/mol)**

C=CC(OC#N)c1ccc(C#N)cc1

ion formed: atom | proton affinity (kcal/mol)
C=CC(OC#N)c1ccc(C#[NH+])cc1: N | 191.0

CC(C)c1cnccn1

CC(C)c1cncc[nH+]1: N | 216.3
CC(C)c1c[nH+]ccn1: N | 215.2

CSc1cccc(NC(=O)CO)c1

CSc1cccc(NC(=[OH+])CO)c1: O | 212.0
C[SH+]c1cccc(NC(=O)CO)c1: S | 206.1